## Effects of one substituent, calculated (isolated molecules, 298.15 K, machine-learned potential, ±0.5 kcal/mol)

### Bond dissociation enthalpy

| substituent | molecule | product | bond dissociation enthalpy (kcal/mol) |
| --- | --- | --- | --- |
| H | C=C(C)CNC(=O)CN | [CH2]C(=C)C + [NH]C(=O)CN | 84.5 |
| fluoro | C=C(C)CNC(=O)C(N)F | [CH2]C(=C)C + [NH]C(=O)C(N)F | 84.8 |
| phenoxy | C=C(C)CNC(=O)C(N)Oc1ccccc1 | [CH2]C(=C)C + [NH]C(=O)C(N)Oc1ccccc1 | 85.3 |
| dimethylphosphino | C=C(C)CNC(=O)C(N)P(C)C | [CH2]C(=C)C + CP(C)C(N)C([NH])=O | 86.2 |
| 2-thienyl | C=C(C)CNC(=O)C(N)c1cccs1 | [CH2]C(=C)C + [NH]C(=O)C(N)c1cccs1 | 85.5 |
| isopropyl | C=C(C)CNC(=O)C(N)C(C)C | [CH2]C(=C)C + CC(C)C(N)C([NH])=O | 85.1 |
| tert-butyl | C=C(C)CNC(=O)C(N)C(C)(C)C | [CH2]C(=C)C + CC(C)(C)C(N)C([NH])=O | 83.8 |

| substituent | molecule | product | bond dissociation enthalpy (kcal/mol) |
| --- | --- | --- | --- |
| H | [SiH3]c1ccccc1 | [SiH3]c1[c]cccc1 + [H] | 111.3 |
| 4-pyridyl | [SiH3]c1ccc(-c2ccncc2)cc1 | [SiH3]c1[c]cc(-c2ccncc2)cc1 + [H] | 111.6 |
| 4-chlorophenyl | [SiH3]c1ccc(-c2ccc(Cl)cc2)cc1 | [SiH3]c1[c]cc(-c2ccc(Cl)cc2)cc1 + [H] | 111.2 |
| methoxy | COc1ccc([SiH3])cc1 | COc1c[c]c([SiH3])cc1 + [H] | 111.1 |
| 4-nitrophenyl | O=[N+]([O-])c1ccc(-c2ccc([SiH3])cc2)cc1 | O=[N+]([O-])c1ccc(-c2c[c]c([SiH3])cc2)cc1 + [H] | 111.4 |
| vinyl | C=Cc1ccc([SiH3])cc1 | C=Cc1c[c]c([SiH3])cc1 + [H] | 111.2 |

### Deprotonation enthalpy

| substituent | molecule | product | deprotonation enthalpy (kcal/mol) |
| --- | --- | --- | --- |
| hydroxy | CC(C)c1cccc2cc(O)[nH]c12 | CC(C)c1cccc2cc(O)[n-]c12 | 339.8 |
| cyclopropyl | CC(C)c1cccc2cc(C3CC3)[nH]c12 | CC(C)c1cccc2cc(C3CC3)[n-]c12 | 344.7 |
| methoxycarbonyl | COC(=O)c1cc2cccc(C(C)C)c2[nH]1 | COC(=O)c1cc2cccc(C(C)C)c2[n-]1 | 342.6 |
| carboxy | CC(C)c1cccc2cc(C(=O)O)[nH]c12 | CC(C)c1cccc2cc(C(=O)O)[n-]c12 | 332.9 |
| chloro | CC(C)c1cccc2cc(Cl)[nH]c12 | CC(C)c1cccc2cc(Cl)[n-]c12 | 337.1 |
| methoxy | COc1cc2cccc(C(C)C)c2[nH]1 | COc1cc2cccc(C(C)C)c2[n-]1 | 342.7 |
| methyl | Cc1cc2cccc(C(C)C)c2[nH]1 | Cc1cc2cccc(C(C)C)c2[n-]1 | 347.4 |
| tert-butyl | CC(C)c1cccc2cc(C(C)(C)C)[nH]c12 | CC(C)c1cccc2cc(C(C)(C)C)[n-]c12 | 345.5 |
| trifluoromethyl | CC(C)c1cccc2cc(C(F)(F)F)[nH]c12 | CC(C)c1cccc2cc(C(F)(F)F)[n-]c12 | 334.7 |
| dimethylamino | CC(C)c1cccc2cc(N(C)C)[nH]c12 | CC(C)c1cccc2cc(N(C)C)[n-]c12 | 344.0 |
| acetoxy | CC(=O)Oc1cc2cccc(C(C)C)c2[nH]1 | CC(=O)Oc1cc2cccc(C(C)C)c2[n-]1 | 336.4 |
| isopropyl | CC(C)c1cc2cccc(C(C)C)c2[nH]1 | CC(C)c1cc2cccc(C(C)C)c2[n-]1 | 345.7 |
| ethyl | CCc1cc2cccc(C(C)C)c2[nH]1 | CCc1cc2cccc(C(C)C)c2[n-]1 | 346.9 |
| vinyl | C=Cc1cc2cccc(C(C)C)c2[nH]1 | C=Cc1cc2cccc(C(C)C)c2[n-]1 | 344.1 |
| amino | CC(C)c1cccc2cc(N)[nH]c12 | CC(C)c1cccc2cc(N)[n-]c12 | 344.5 |
| bromo | CC(C)c1cccc2cc(Br)[nH]c12 | CC(C)c1cccc2cc(Br)[n-]c12 | 336.6 |
| cyano | CC(C)c1cccc2cc(C#N)[nH]c12 | CC(C)c1cccc2cc(C#N)[n-]c12 | 331.5 |
| methylthio | CSc1cc2cccc(C(C)C)c2[nH]1 | CSc1cc2cccc(C(C)C)c2[n-]1 | 341.9 |
| fluoro | CC(C)c1cccc2cc(F)[nH]c12 | CC(C)c1cccc2cc(F)[n-]c12 | 336.6 |
| formyl | CC(C)c1cccc2cc(C=O)[nH]c12 | CC(C)c1cccc2cc(C=O)[n-]c12 | 338.4 |
| ethynyl | C#Cc1cc2cccc(C(C)C)c2[nH]1 | C#Cc1cc2cccc(C(C)C)c2[n-]1 | 341.9 |
| nitro | CC(C)c1cccc2cc([N+](=O)[O-])[nH]c12 | CC(C)c1cccc2cc([N+](=O)[O-])[n-]c12 | 330.6 |
| acetamido | CC(=O)Nc1cc2cccc(C(C)C)c2[nH]1 | CC(=O)Nc1cc2cccc(C(C)C)c2[n-]1 | 339.6 |
| mercapto | CC(C)c1cccc2cc(S)[nH]c12 | CC(C)c1cccc2cc(S)[n-]c12 | 340.9 |
| phenyl | CC(C)c1cccc2cc(-c3ccccc3)[nH]c12 | CC(C)c1cccc2cc(-c3ccccc3)[n-]c12 | 340.8 |
| H | CC(C)c1cccc2cc[nH]c12 | CC(C)c1cccc2cc[n-]c12 | 347.1 |
| hydroxymethyl | CC(C)c1cccc2cc(CO)[nH]c12 | CC(C)c1cccc2cc(CO)[n-]c12 | 343.6 |
| aminomethyl | CC(C)c1cccc2cc(CN)[nH]c12 | CC(C)c1cccc2cc(CN)[n-]c12 | 345.0 |
| acetyl | CC(=O)c1cc2cccc(C(C)C)c2[nH]1 | CC(=O)c1cc2cccc(C(C)C)c2[n-]1 | 340.4 |
| methylsulfonyl | CC(C)c1cccc2cc(S(C)(=O)=O)[nH]c12 | CC(C)c1cccc2cc(S(C)(=O)=O)[n-]c12 | 331.5 |